**Computed effects of one substituent (isolated molecules, 298.15 K, from a machine-learned potential, ±2 kJ/mol)**

**Bond dissociation enthalpy**

substituent	molecule	product	bond dissociation enthalpy (kJ/mol)
vinyl	C=CCC(=O)c1cccc(C(C)=O)c1	[CH2]C=C + CC(=O)c1cccc([C]=O)c1	290
ethynyl	C#CCC(=O)c1cccc(C(C)=O)c1	C#C[CH2] + CC(=O)c1cccc([C]=O)c1	301
phenyl	CC(=O)c1cccc(C(=O)Cc2ccccc2)c1	CC(=O)c1cccc([C]=O)c1 + [CH2]c1ccccc1	304
cyano	CC(=O)c1cccc(C(=O)CC#N)c1	CC(=O)c1cccc([C]=O)c1 + [CH2]C#N	312
dimethylamino	CC(=O)c1cccc(C(=O)CN(C)C)c1	CC(=O)c1cccc([C]=O)c1 + [CH2]N(C)C	316
formyl	CC(=O)c1cccc(C(=O)CC=O)c1	CC(=O)c1cccc([C]=O)c1 + [CH2]C=O	319
methylthio	CSCC(=O)c1cccc(C(C)=O)c1	[CH2]SC + CC(=O)c1cccc([C]=O)c1	322
mercapto	CC(=O)c1cccc(C(=O)CS)c1	CC(=O)c1cccc([C]=O)c1 + [CH2]S	323
amino	CC(=O)c1cccc(C(=O)CN)c1	CC(=O)c1cccc([C]=O)c1 + [CH2]N	326
carboxy	CC(=O)c1cccc(C(=O)CC(=O)O)c1	CC(=O)c1cccc([C]=O)c1 + [CH2]C(=O)O	328
acetyl	CC(=O)CC(=O)c1cccc(C(C)=O)c1	[CH2]C(C)=O + CC(=O)c1cccc([C]=O)c1	330
methoxy	COCC(=O)c1cccc(C(C)=O)c1	[CH2]OC + CC(=O)c1cccc([C]=O)c1	330
methoxycarbonyl	COC(=O)CC(=O)c1cccc(C(C)=O)c1	[CH2]C(=O)OC + CC(=O)c1cccc([C]=O)c1	333
chloro	CC(=O)c1cccc(C(=O)CCl)c1	CC(=O)c1cccc([C]=O)c1 + [CH2]Cl	333
acetamido	CC(=O)NCC(=O)c1cccc(C(C)=O)c1	[CH2]NC(C)=O + CC(=O)c1cccc([C]=O)c1	333
nitro	CC(=O)c1cccc(C(=O)C[N+](=O)[O-])c1	CC(=O)c1cccc([C]=O)c1 + [CH2][N+](=O)[O-]	335
cyclopropyl	CC(=O)c1cccc(C(=O)CC2CC2)c1	CC(=O)c1cccc([C]=O)c1 + [CH2]C1CC1	341
bromo	CC(=O)c1cccc(C(=O)CBr)c1	CC(=O)c1cccc([C]=O)c1 + [CH2]Br	341
fluoro	CC(=O)c1cccc(C(=O)CF)c1	CC(=O)c1cccc([C]=O)c1 + [CH2]F	343
acetoxy	CC(=O)OCC(=O)c1cccc(C(C)=O)c1	[CH2]OC(C)=O + CC(=O)c1cccc([C]=O)c1	344
carbamoyl	CC(=O)c1cccc(C(=O)CC(N)=O)c1	CC(=O)c1cccc([C]=O)c1 + [CH2]C(N)=O	345
hydroxy	CC(=O)c1cccc(C(=O)CO)c1	CC(=O)c1cccc([C]=O)c1 + [CH2]O	348
trifluoromethyl	CC(=O)c1cccc(C(=O)CC(F)(F)F)c1	CC(=O)c1cccc([C]=O)c1 + [CH2]C(F)(F)F	350
tert-butyl	CC(=O)c1cccc(C(=O)CC(C)(C)C)c1	CC(=O)c1cccc([C]=O)c1 + [CH2]C(C)(C)C	352
methyl	CCC(=O)c1cccc(C(C)=O)c1	[CH2]C + CC(=O)c1cccc([C]=O)c1	354
ethyl	CCCC(=O)c1cccc(C(C)=O)c1	[CH2]CC + CC(=O)c1cccc([C]=O)c1	355
isopropyl	CC(=O)c1cccc(C(=O)CC(C)C)c1	CC(=O)c1cccc([C]=O)c1 + [CH2]C(C)C	356
H	CC(=O)c1cccc(C(C)=O)c1	[CH3] + CC(=O)c1cccc([C]=O)c1	357
methylsulfonyl	CC(=O)c1cccc(C(=O)CS(C)(=O)=O)c1	CC(=O)c1cccc([C]=O)c1 + [CH2]S(C)(=O)=O	361
aminomethyl	CC(=O)c1cccc(C(=O)CCN)c1	CC(=O)c1cccc([C]=O)c1 + [CH2]CN	362
hydroxymethyl	CC(=O)c1cccc(C(=O)CCO)c1	CC(=O)c1cccc([C]=O)c1 + [CH2]CO	365

**Hydrogenation of the C=O bond with [H][H]**

substituent	molecule	product	reaction enthalpy (kJ/mol)
fluoro	O=C(CF)CF	OC(CF)CF	-88
phenoxy	O=C(CF)COc1ccccc1	OC(CF)COc1ccccc1	-87
methoxy	COCC(=O)CF	COCC(O)CF	-86
carboxy	O=C(O)CC(=O)CF	O=C(O)CC(O)CF	-84
trifluoromethyl	O=C(CF)CC(F)(F)F	OC(CF)CC(F)(F)F	-83
carbamoyl	NC(=O)CC(=O)CF	NC(=O)CC(O)CF	-83
acetoxy	CC(=O)OCC(=O)CF	CC(=O)OCC(O)CF	-81
aminomethyl	NCCC(=O)CF	NCCC(O)CF	-80
phenyl	O=C(CF)Cc1ccccc1	OC(CF)Cc1ccccc1	-75
isopropenyl	C=C(C)CC(=O)CF	C=C(C)CC(O)CF	-75
4-methoxyphenyl	COc1ccc(CC(=O)CF)cc1	COc1ccc(CC(O)CF)cc1	-74
hydroxy	O=C(CO)CF	OCC(O)CF	-73
H	CC(=O)CF	CC(O)CF	-72
isopropyl	CC(C)CC(=O)CF	CC(C)CC(O)CF	-71
methyl	CCC(=O)CF	CCC(O)CF	-70
tert-butyl	CC(C)(C)CC(=O)CF	CC(C)(C)CC(O)CF	-69

**Proton affinity**

substituent	molecule	product	proton affinity (kJ/mol)
cyano	CC(C)(C)N1CCC(C#N)CC1	CC(C)(C)[NH+]1CCC(C#N)CC1	966
nitro	CC(C)(C)N1CCC([N+](=O)[O-])CC1	CC(C)(C)[NH+]1CCC([N+](=O)[O-])CC1	966
trifluoromethyl	CC(C)(C)N1CCC(C(F)(F)F)CC1	CC(C)(C)[NH+]1CCC(C(F)(F)F)CC1	967
mercapto	CC(C)(C)N1CCC(S)CC1	CC(C)(C)[NH+]1CCC(S)CC1	979
bromo	CC(C)(C)N1CCC(Br)CC1	CC(C)(C)[NH+]1CCC(Br)CC1	980
chloro	CC(C)(C)N1CCC(Cl)CC1	CC(C)(C)[NH+]1CCC(Cl)CC1	982
fluoro	CC(C)(C)N1CCC(F)CC1	CC(C)(C)[NH+]1CCC(F)CC1	982
formyl	CC(C)(C)N1CCC(C=O)CC1	CC(C)(C)[NH+]1CCC(C=O)CC1	986
acetoxy	CC(=O)OC1CCN(C(C)(C)C)CC1	CC(=O)OC1CC[NH+](C(C)(C)C)CC1	988
methylsulfonyl	CC(C)(C)N1CCC(S(C)(=O)=O)CC1	CC(C)(C)[NH+]1CCC(S(C)(=O)=O)CC1	990
ethynyl	C#CC1CCN(C(C)(C)C)CC1	C#CC1CC[NH+](C(C)(C)C)CC1	993
vinyl	C=CC1CCN(C(C)(C)C)CC1	C=CC1CC[NH+](C(C)(C)C)CC1	994
H	CC(C)(C)N1CCCCC1	CC(C)(C)[NH+]1CCCCC1	996
phenyl	CC(C)(C)N1CCC(c2ccccc2)CC1	CC(C)(C)[NH+]1CCC(c2ccccc2)CC1	996
methyl	CC1CCN(C(C)(C)C)CC1	CC1CC[NH+](C(C)(C)C)CC1	998
hydroxy	CC(C)(C)N1CCC(O)CC1	CC(C)(C)[NH+]1CCC(O)CC1	998
methylthio	CSC1CCN(C(C)(C)C)CC1	CSC1CC[NH+](C(C)(C)C)CC1	999
ethyl	CCC1CCN(C(C)(C)C)CC1	CCC1CC[NH+](C(C)(C)C)CC1	1000
cyclopropyl	CC(C)(C)N1CCC(C2CC2)CC1	CC(C)(C)[NH+]1CCC(C2CC2)CC1	1000
benzyl	CC(C)(C)N1CCC(Cc2ccccc2)CC1	CC(C)(C)[NH+]1CCC(Cc2ccccc2)CC1	1001
isopropyl	CC(C)C1CCN(C(C)(C)C)CC1	CC(C)C1CC[NH+](C(C)(C)C)CC1	1001
methoxy	COC1CCN(C(C)(C)C)CC1	COC1CC[NH+](C(C)(C)C)CC1	1002
tert-butyl	CC(C)(C)C1CCN(C(C)(C)C)CC1	CC(C)(C)C1CC[NH+](C(C)(C)C)CC1	1003
dimethylamino	CN(C)C1CCN(C(C)(C)C)CC1	CN(C)C1CC[NH+](C(C)(C)C)CC1	1006
amino	CC(C)(C)N1CCC(N)CC1	CC(C)(C)[NH+]1CCC(N)CC1	1009
hydroxymethyl	CC(C)(C)N1CCC(CO)CC1	CC(C)(C)[NH+]1CCC(CO)CC1	1012
aminomethyl	CC(C)(C)N1CCC(CN)CC1	CC(C)(C)[NH+]1CCC(CN)CC1	1019